Electron affinities of radicals (calculated, isolated molecules, 298.15 K, ±1.9 kJ/mol)

{"radical": "[S]CNCC1CC1", "anion": "[S-]CNCC1CC1", "electron_affinity_kj_per_mol": 209}
{"radical": "COS(=O)(=O)O[CH]C=O", "anion": "COS(=O)(=O)O[CH-]C=O", "electron_affinity_kj_per_mol": 261}
{"radical": "[O]CCN1CCNC1", "anion": "[O-]CCN1CCNC1", "electron_affinity_kj_per_mol": 194}
{"radical": "OCCN1CC[N]C1", "anion": "OCCN1CC[N-]C1", "electron_affinity_kj_per_mol": 101}
{"radical": "CCC1C[N]CN1", "anion": "CCC1C[N-]CN1", "electron_affinity_kj_per_mol": 80}
{"radical": "CCC1CNC[N]1", "anion": "CCC1CNC[N-]1", "electron_affinity_kj_per_mol": 93}